Computed forces (±0.009 eV/Å), one bond to hydrogen stretched or pressed. Atoms in the order of the SMILES, hydrogens last

molecule                      bond     relaxed length (Å)  length (Å)  force on H, away from its neighbour (eV/Å)  energy above the relaxed shape (eV)
C#CC[C@@H](O)/C=C\C(=O)Cl     C4–H14   1.091               1.310       -3.809                                      0.512
C=C(O)CO/C=C/B(O)O            C1–H12   1.078               0.993       3.965                                       0.157
CC(=[N+]=[N-])c1ccco1         C1–H12   1.090               0.959       6.341                                       0.364
Nc1ccc(CS)cc1                 C4–H13   1.083               1.191       -2.769                                      0.166
O=C(C[C@@H](O)CCl)C[C@H]1CO1  C6–H16   1.084               1.302       -4.037                                      0.540
O/N=C(\CB(O)O)c1ccccc1        C11–H21  1.081               0.995       3.907                                       0.155
C1CCC(C2CCC2)C1               C8–H22   1.088               1.414       -4.412                                      0.978
NC[C@@H](O)CCC(=O)O           C5–H17   1.091               0.961       6.305                                       0.363